Computed positions (Å), relaxed molecules. Atoms in the order of the SMILES, hydrogens last

## O=C(O)CCCCC1CC1

24
O=C(O)CCCCC1CC1
O 1.771 -2.548 0.119
C 1.066 -2.891 -0.794
O 0.674 -4.172 -0.960
C 0.541 -2.002 -1.888
C 0.659 -0.524 -1.556
C -0.293 -0.089 -0.451
C -0.145 1.386 -0.103
C -1.093 1.824 0.981
C -0.717 1.593 2.415
C -0.741 2.991 1.854
H 1.079 -4.673 -0.240
H 1.113 -2.254 -2.784
H -0.490 -2.289 -2.097
H 0.457 0.055 -2.459
H 1.686 -0.307 -1.257
H -1.325 -0.284 -0.762
H -0.113 -0.685 0.445
H -0.299 1.993 -1.000
H 0.881 1.576 0.228
H -2.144 1.711 0.743
H -1.491 1.315 3.114
H 0.249 1.147 2.604
H -1.532 3.651 2.174
H 0.209 3.474 1.676

Double bond: O1=C2

Angles: O1–C2–O3 122°, O1–C2–C4 126°, O3–C2–C4 112°, C2–C4–C5 113°, C4–C5–C6 113°, C5–C6–C7 112°, C6–C7–C8 113°, C7–C8–C9 119°, C7–C8–C10 120°, C9–C8–C10 60°, C8–C9–C10 60°, C8–C10–C9 60°

## N=C(CC(F)F)c1ccc(Cl)cc1

21
N=C(CC(F)F)c1ccc(Cl)cc1
N -1.990 0.425 -1.312
C -0.755 0.297 -1.011
C 0.203 0.096 -2.164
C -0.029 -1.236 -2.828
F 0.295 -2.246 -1.968
F 0.787 -1.364 -3.905
C -0.221 0.326 0.375
C -0.805 1.164 1.327
C -0.340 1.193 2.634
C 0.715 0.362 2.992
Cl 1.300 0.390 4.618
C 1.312 -0.480 2.064
C 0.850 -0.485 0.755
H -2.560 0.512 -0.473
H 0.008 0.869 -2.905
H 1.245 0.156 -1.860
H -1.058 -1.383 -3.145
H -1.613 1.823 1.038
H -0.779 1.853 3.366
H 2.128 -1.120 2.366
H 1.307 -1.149 0.036

Double bond: N1=C2
Aromatic bonds: C7:C8, C7:C13, C8:C9, C9:C10, C10:C12, C12:C13

Angles: N1–C2–C3 116°, N1–C2–C7 124°, C3–C2–C7 119°, C2–C3–C4 111°, C3–C4–F5 110°, C3–C4–F6 110°, F5–C4–F6 107°, C2–C7–C8 120°, C2–C7–C13 121°, C8–C7–C13 119°, C7–C8–C9 121°, C8–C9–C10 119°, C9–C10–Cl11 119°, C9–C10–C12 121°, Cl11–C10–C12 120°, C10–C12–C13 119°, C7–C13–C12 121°

## CN(C)N(C(=O)O)c1ccco1

22
CN(C)N(C(=O)O)c1ccco1
C -1.934 0.843 0.659
N -0.865 1.149 -0.276
C 0.029 2.214 0.143
N -0.203 0.019 -0.758
C -0.343 -0.313 -2.082
O 0.187 -1.269 -2.600
O -1.137 0.543 -2.749
C 0.582 -0.798 0.072
C 1.308 -1.932 -0.114
C 1.866 -2.234 1.173
C 1.439 -1.276 2.022
O 0.643 -0.378 1.358
H -2.562 0.065 0.231
H -1.578 0.524 1.642
H -2.535 1.743 0.776
H 0.767 2.379 -0.639
H -0.565 3.120 0.250
H 0.539 2.011 1.088
H -1.145 0.197 -3.649
H 1.425 -2.465 -1.036
H 2.501 -3.066 1.421
H 1.584 -1.079 3.067

Double bond: C5=O6
Aromatic bonds: C8:C9, C8:O12, C9:C10, C10:C11, C11:O12

Angles: C1–N2–C3 115°, C1–N2–N4 114°, C3–N2–N4 114°, N2–N4–C5 119°, N2–N4–C8 122°, C5–N4–C8 119°, N4–C5–O6 124°, N4–C5–O7 113°, O6–C5–O7 123°, N4–C8–C9 135°, N4–C8–O12 114°, C9–C8–O12 111°, C8–C9–C10 105°, C9–C10–C11 107°, C10–C11–O12 110°, C8–O12–C11 106°

## CO/C=C/[C@H](C=O)P(C)C

23
CO/C=C/[C@H](C=O)P(C)C
C -1.514 -0.251 -2.840
O -0.562 0.787 -2.712
C 0.296 0.668 -1.673
C 0.336 -0.308 -0.759
C 1.336 -0.310 0.343
C 1.917 -1.671 0.610
O 1.398 -2.709 0.275
P 0.710 0.264 2.033
C -0.916 -0.584 2.070
C 0.168 1.955 1.586
H -2.109 -0.014 -3.715
H -1.020 -1.214 -2.978
H -2.155 -0.300 -1.957
H 0.994 1.494 -1.659
H -0.348 -1.143 -0.792
H 2.168 0.372 0.140
H 2.853 -1.672 1.196
H -1.542 -0.308 1.222
H -0.767 -1.664 2.072
H -1.425 -0.310 2.992
H 1.037 2.595 1.432
H -0.452 1.961 0.690
H -0.403 2.361 2.421

Double bonds: C3=C4, C6=O7

Angles: C1–O2–C3 116°, O2–C3–C4 127°, C3–C4–C5 122°, C4–C5–C6 113°, C4–C5–P8 116°, C6–C5–P8 104°, C5–C6–O7 124°, C5–P8–C9 100°, C5–P8–C10 99°, C9–P8–C10 100°